A distorted molecule, computed positions (Å), relaxed positions (Å), forces (eV/Å, ±0.009) and work on the way back, half of force times distance (eV). Atoms in the order of the SMILES, hydrogens last

# COC[C@H]1COC(=O)[C@@H]1C(C)=O

atom,x (Å),y (Å),z (Å),x0 (Å),y0 (Å),z0 (Å),Fx (eV/Å),Fy (eV/Å),Fz (eV/Å),work (eV)
C1,1.481,-1.213,-2.673,1.486,-1.220,-2.696,0.428,-0.760,-0.904,0.014
O2,0.635,-1.093,-1.576,0.652,-1.066,-1.568,0.033,0.752,0.330,0.012
C3,-0.088,0.131,-1.650,-0.092,0.131,-1.633,0.393,-0.176,1.558,0.012
C4,-0.945,0.210,-0.395,-0.959,0.237,-0.400,-0.622,1.372,-0.062,0.023
C5,-1.978,-0.886,-0.230,-1.984,-0.882,-0.265,0.103,-0.559,-2.832,0.048
O6,-2.224,-1.002,1.109,-2.248,-1.001,1.145,-0.203,0.170,2.619,0.050
C7,-1.206,-0.449,1.873,-1.240,-0.467,1.865,-1.203,-1.140,-1.151,0.035
O8,-1.208,-0.518,3.054,-1.220,-0.494,3.061,0.036,0.165,0.837,0.005
C9,-0.202,0.090,0.921,-0.205,0.130,0.915,0.130,2.636,-0.224,0.053
C10,0.396,1.445,1.415,0.388,1.438,1.423,-0.254,0.999,-1.332,-0.008
C11,1.280,1.334,2.636,1.252,1.354,2.646,-0.636,2.293,0.182,0.033
O12,0.173,2.496,0.788,0.174,2.474,0.836,0.508,-2.186,1.502,0.060
H13,2.212,-0.399,-2.755,2.197,-0.393,-2.774,-0.206,0.048,0.101,0.001
H14,2.039,-2.151,-2.564,2.029,-2.152,-2.572,-0.181,0.231,-0.020,0.001
H15,0.897,-1.271,-3.614,0.897,-1.264,-3.616,0.290,0.112,0.319,0.000
H16,0.577,1.027,-1.672,0.579,0.996,-1.688,-0.255,-0.669,-0.206,0.012
H17,-0.705,0.080,-2.519,-0.717,0.137,-2.534,-0.534,0.331,-0.806,0.019
H18,-1.479,1.214,-0.386,-1.463,1.205,-0.422,0.674,-1.086,-0.067,0.011
H19,-1.580,-1.849,-0.628,-1.587,-1.831,-0.623,-0.280,0.555,0.235,0.007
H20,-2.909,-0.641,-0.776,-2.929,-0.668,-0.754,0.374,-0.216,0.416,0.004
H21,0.590,-0.600,0.854,0.599,-0.608,0.839,1.085,-1.018,-0.060,0.009
H22,0.695,0.879,3.433,0.698,0.866,3.447,0.073,-0.094,0.053,0.001
H23,2.137,0.728,2.433,2.121,0.732,2.427,0.517,-0.426,-0.178,-0.004
H24,1.595,2.381,2.937,1.572,2.348,2.939,-0.268,-1.335,-0.312,0.025

Sum of the work: 0.422 eV. Energy above the relaxed shape: 0.421 eV